**Reaction enthalpies from bond strengths, calculated (gas phase, 298.15 K, bond dissociation enthalpies in kJ/mol, from a machine-learned potential, ±2 kJ/mol)**

Clc1ccccc1Cl + BrBr (bromine) -> Clc1ccc(Br)cc1Cl + Br (hydrogen bromide)
Broken: C-H in Clc1ccccc1Cl 475.1, Br-Br in BrBr (bromine) 192.5
Formed: C-Br in Clc1ccc(Br)cc1Cl 341.9, H-Br in Br (hydrogen bromide) 364.7
ΔH = 667.6 - 706.6 = -39.0 kJ/mol

Brc1cccs1 (2-bromothiophene) + O (water) -> Oc1cccs1 (2-hydroxythiophene) + Br (hydrogen bromide)
Broken: C-Br in Brc1cccs1 (2-bromothiophene) 350.0, O-H in O (water) 496.4
Formed: C-O in Oc1cccs1 (2-hydroxythiophene) 462.6, Br-H in Br (hydrogen bromide) 364.7
ΔH = 846.4 - 827.3 = 19.1 kJ/mol